Reaction thermochemistry, computed (isolated molecules, 298.15 K, ±3 kJ/mol):

reaction: reaction enthalpy (kJ/mol) | Gibbs energy of reaction (kJ/mol) | log10 K
- CC(C)c1cccnc1C(=O)O + chlorine, ClCl → CC(C)(Cl)c1cccnc1C(=O)O + hydrogen chloride, Cl: -110 | -105 | 18.3
- CC(C)c1cccnc1C(=O)O + methane, C → propane, CCC + Cc1cccnc1C(=O)O: 11 | 2 | -0.3
- CC(C)c1cccnc1C(=O)O → 3-isopropylpyridine, CC(C)c1cccnc1 + carbon dioxide, O=C=O: -19 | -67 | 11.7
- CC(C)c1cccnc1C(=O)O + chlorine, ClCl → CC(C)c1cc(Cl)cnc1C(=O)O + hydrogen chloride, Cl: -118 | -116 | 20.3
- CC(C)c1cccnc1C(=O)O + methanol, CO → COC(=O)c1ncccc1C(C)C + water, O: -3 | -1 | 0.1
- CC(C)c1cccnc1C(=O)O + chlorine, ClCl → CC(CCl)c1cccnc1C(=O)O + hydrogen chloride, Cl: -124 | -120 | 21.1
- CC(C)c1cccnc1C(=O)O + chlorine, ClCl → CC(C)c1ccc(Cl)nc1C(=O)O + hydrogen chloride, Cl: -124 | -123 | 21.5
- CC(C)c1cccnc1C(=O)O + nitric acid, O[N+](=O)[O-] → CC(C)c1ccc([N+](=O)[O-])nc1C(=O)O + water, O: -115 | -110 | 19.2
- CC(C)c1cccnc1C(C)(C)C + chlorine, ClCl → CC(C)c1cc(Cl)cnc1C(C)(C)C + hydrogen chloride, Cl: -122 | -120 | 21.1
- CC(C)c1cccnc1C(C)(C)C + chlorine, ClCl → CC(C)c1ccc(Cl)nc1C(C)(C)C + hydrogen chloride, Cl: -132 | -130 | 22.8
- CC(C)c1cccnc1C(C)(C)C + chlorine, ClCl → CC(CCl)c1cccnc1C(C)(C)C + hydrogen chloride, Cl: -121 | -119 | 20.8
- CC(C)c1cccnc1C(C)(C)C + methane, C → isobutane, CC(C)C + Cc1ncccc1C(C)C: -4 | -14 | 2.5
- CC(C)c1cccnc1C(C)(C)C + methane, C → propane, CCC + Cc1cccnc1C(C)(C)C: 13 | 4 | -0.7
- CC(C)c1cccnc1C(C)(C)C + nitric acid, O[N+](=O)[O-] → CC(C)c1ccc([N+](=O)[O-])nc1C(C)(C)C + water, O: -129 | -123 | 21.5
- CC(C)c1cccnc1C(C)(C)C + chlorine, ClCl → CC(C)c1cccnc1C(C)(C)CCl + hydrogen chloride, Cl: -119 | -116 | 20.4
- CC(C)c1cccnc1C(C)(C)C + nitric acid, O[N+](=O)[O-] → CC(C)c1c([N+](=O)[O-])ccnc1C(C)(C)C + water, O: -94 | -87 | 15.2